Geometry of CC#CC[C@](N)(O)CF, C6H10FNO (computed, isolated molecules, Å, at the energy minimum)

Rotational constants (GHz): 3.545, 0.764, 0.728

19
C6H10FNO
C 2.295 -2.081 -1.988
C 1.317 -1.105 -1.517
C 0.496 -0.306 -1.139
C -0.477 0.665 -0.649
C -0.714 0.547 0.863
N 0.516 0.755 1.562
O -1.250 -0.728 1.191
C -1.684 1.621 1.323
F -2.938 1.361 0.778
H 2.259 -2.168 -3.072
H 3.304 -1.787 -1.705
H 2.093 -3.062 -1.562
H -1.432 0.531 -1.159
H -0.128 1.676 -0.865
H 1.236 0.166 1.160
H 0.404 0.482 2.530
H -2.150 -0.768 0.852
H -1.366 2.606 0.992
H -1.780 1.595 2.407